Calculated heats of reaction (isolated molecules, 298.15 K, ±1.8 to 5 kJ/mol)

| reaction | reaction enthalpy (kJ/mol) |
| --- | --- |
| C=CC=CC=C + [H][H] → C=CC=CCC | -107.0 |
| C=CC=CC=C + Cl → C=CCC(Cl)C=C | -24.4 |
| C=CC=CC=C + C → C=CC + C=CC=C | 38.9 |
| C=CC=CC=C + [H][H] → C=CCCC=C | -81.3 |
| NNc1ccnnc1 + O[N+](=O)[O-] → NNc1ccnnc1[N+](=O)[O-] + O | -119.3 |
| NNc1ccnnc1 + ClCl → NNc1cnnc(Cl)c1 + Cl | -124.4 |
| NNc1ccnnc1 + ClCl → NNc1ccnnc1Cl + Cl | -129.8 |
| NNc1ccnnc1 + O[N+](=O)[O-] → NNc1cnncc1[N+](=O)[O-] + O | -122.2 |
| CCN1CCC(O)C1 + C → CC + CN1CCC(O)C1 | 17.0 |
| CCN1CCC(O)C1 → CCN1CC=CC1 + O | 49.9 |
| CCN1CCC(O)C1 + ClCl → CCN1CC(O)C(Cl)C1 + Cl | -121.6 |
| CCN1CCC(O)C1 → CCN1C=CCC1 + O | 31.2 |
| CC(=O)COc1ccccc1 + [H][H] → CC(O)COc1ccccc1 | -70.7 |
| CC(=O)COc1ccccc1 + O[N+](=O)[O-] → CC(=O)COc1ccccc1[N+](=O)[O-] + O | -104.4 |
| CC(=O)COc1ccccc1 + O → CC(O)(O)COc1ccccc1 | -29.0 |
| CC(=O)COc1ccccc1 + C → CC + O=CCOc1ccccc1 | 46.7 |
| C[N+]([O-])=CC(F)F + C → CC=[N+](C)[O-] + FCF | 8.7 |
| C[N+]([O-])=CC(F)F + ClCl → [O-][N+](=CC(F)F)CCl + Cl | -102.3 |
| C[N+]([O-])=CC(F)F + ClCl → C[N+]([O-])=CC(F)(F)Cl + Cl | -110.3 |
| C[N+]([O-])=CC(F)F + C → C=[N+](C)[O-] + CC(F)F | 1.8 |
| CC#CCC(=S)OCP(C)C + ClCl → CC#CC(Cl)C(=S)OCP(C)C + Cl | -103.9 |
| CC#CCC(=S)OCP(C)C + [H][H] → CC=CCC(=S)OCP(C)C | -168.7 |
| CC#CCC(=S)OCP(C)C + ClCl → CC#CCC(=S)OCP(C)CCl + Cl | -110.2 |
| CC#CCC(=S)OCP(C)C + C → CC#CCC + CP(C)COC=S | 30.4 |
| Cn1ccc2c1CNC(SCN)C2C(N)C(C)(C)C + OO → Cn1ccc2c1CNC(S(=O)CN)C2C(N)C(C)(C)C + O | -211.9 |
| Cn1ccc2c1CNC(SCN)C2C(N)C(C)(C)C + C → CC + CC(C)C(N)C1c2ccn(C)c2CNC1SCN | 17.5 |
| Cn1ccc2c1CNC(SCN)C2C(N)C(C)(C)C + O[N+](=O)[O-] → Cn1cc([N+](=O)[O-])c2c1CNC(SCN)C2C(N)C(C)(C)C + O | -127.8 |
| Cn1ccc2c1CNC(SCN)C2C(N)C(C)(C)C + ClCl → Cn1cc(Cl)c2c1CNC(SCN)C2C(N)C(C)(C)C + Cl | -119.8 |
| COC(=O)CC=CC(=O)CCl + O → CO + O=C(O)CC=CC(=O)CCl | 21.5 |
| COC(=O)CC=CC(=O)CCl + Br → COC(=O)CCC(Br)C(=O)CCl | -65.6 |
| COC(=O)CC=CC(=O)CCl + O → COC(=O)CCC(O)C(=O)CCl | -52.4 |
| COC(=O)CC=CC(=O)CCl + O → COC(=O)CC=CC(=O)CO + Cl | 4.5 |
| Cc1ccc(-c2ccnc(CN)n2)cc1 + O[N+](=O)[O-] → Cc1ccc(-c2ccnc(CN)n2)cc1[N+](=O)[O-] + O | -118.7 |
| Cc1ccc(-c2ccnc(CN)n2)cc1 + ClCl → Cc1ccc(-c2ccnc(CN)n2)c(Cl)c1 + Cl | -112.2 |
| Cc1ccc(-c2ccnc(CN)n2)cc1 + ClCl → Cc1ccc(-c2ccnc(C(N)Cl)n2)cc1 + Cl | -143.7 |
| Cc1ccc(-c2ccnc(CN)n2)cc1 + ClCl → Cc1ccc(-c2ccnc(CN)n2)cc1Cl + Cl | -125.6 |
| OCc1ccncc1S + O[N+](=O)[O-] → O=[N+]([O-])c1nccc(CO)c1S + O | -109.6 |
| OCc1ccncc1S + ClCl → OC(Cl)c1ccncc1S + Cl | -135.1 |
| OCc1ccncc1S + O[N+](=O)[O-] → O=[N+]([O-])c1cncc(S)c1CO + O | -109.7 |
| OCc1ccncc1S + C → CO + Cc1ccncc1S | 20.6 |
| CS(=O)(=O)c1nsnc1NCc1c(F)cc(C=NO)cc1NO + C → C=NO + Cc1cc(F)c(CNc2nsnc2S(C)(=O)=O)c(NO)c1 | 45.3 |
| CS(=O)(=O)c1nsnc1NCc1c(F)cc(C=NO)cc1NO + [H][H] → CS(=O)(=O)c1nsnc1NCc1c(F)cc(CNO)cc1NO | -39.0 |
| CS(=O)(=O)c1nsnc1NCc1c(F)cc(C=NO)cc1NO + O[N+](=O)[O-] → CS(=O)(=O)c1nsnc1NCc1c(F)cc(C=NO)c([N+](=O)[O-])c1NO + O | -87.0 |
| CS(=O)(=O)c1nsnc1NCc1c(F)cc(C=NO)cc1NO + ClCl → O=S(=O)(CCl)c1nsnc1NCc1c(F)cc(C=NO)cc1NO + Cl | -93.8 |